A relaxed molecule: calculated positions (Å); atoms in the order of the SMILES, hydrogens last

COC(=O)C[C@@H](OC(C)=O)N(C)C:

atom x y z
C1 -2.990 -1.799 1.934
O2 -1.754 -1.097 1.768
C3 -0.813 -1.783 1.102
O4 -0.959 -2.912 0.710
C5 0.427 -0.954 0.915
C6 0.131 0.268 0.059
O7 1.411 0.907 -0.267
C8 1.919 1.732 0.665
C9 3.189 2.370 0.186
O10 1.408 1.923 1.740
N11 -0.569 -0.040 -1.136
C12 -1.007 1.153 -1.842
C13 0.102 -0.973 -2.032
H14 -3.650 -1.108 2.447
H15 -2.837 -2.697 2.527
H16 -3.397 -2.075 0.965
H17 0.785 -0.604 1.882
H18 1.189 -1.574 0.452
H19 -0.449 0.988 0.631
H20 3.576 3.025 0.958
H21 3.919 1.598 -0.054
H22 2.995 2.935 -0.723
H23 -1.697 0.866 -2.632
H24 -1.528 1.812 -1.150
H25 -0.174 1.707 -2.292
H26 0.292 -1.915 -1.524
H27 1.043 -0.573 -2.424
H28 -0.563 -1.176 -2.869

Bonds of each atom but hydrogen, with their lengths:
C1: O2 1.431, H14 1.085, H15 1.087, H16 1.087
O2: C1 1.431, C3 1.342
C3: O2 1.342, O4 1.204, C5 1.503
O4: C3 1.204
C5: C3 1.503, C6 1.521, H17 1.089, H18 1.086
C6: C5 1.521, O7 1.467, N11 1.419, H19 1.087
O7: C6 1.467, C8 1.344
C8: O7 1.344, C9 1.500, O10 1.205
C9: C8 1.500, H20 1.084, H21 1.089, H22 1.088
O10: C8 1.205
N11: C6 1.419, C12 1.454, C13 1.457
C12: N11 1.454, H23 1.087, H24 1.088, H25 1.097
C13: N11 1.457, H26 1.087, H27 1.095, H28 1.088

Angles: C1–O2–C3 114°, O2–C3–O4 124°, O2–C3–C5 111°, O4–C3–C5 125°, C3–C5–C6 111°, C5–C6–O7 108°, C5–C6–N11 113°, O7–C6–N11 110°, C6–O7–C8 116°, O7–C8–C9 111°, O7–C8–O10 124°, C9–C8–O10 125°, C6–N11–C12 112°, C6–N11–C13 115°, C12–N11–C13 111°

C6 [C@@H]: H19, O7, N11 clockwise seen from C5